Bonds broken and formed (computed, isolated molecules, 298.15 K, bond dissociation enthalpies in kJ/mol, machine-learned potential, ±2 kJ/mol)

OCCN=CCBr + bromine (BrBr) → OCBr + BrCC=NCBr: ΔH -14 kJ/mol
  broken: C-C in OCCN=CCBr 317, Br-Br in bromine (BrBr) 192
  formed: C-Br in OCBr 287, C-Br in BrCC=NCBr 236